**Calculated isomers (isolated molecules, 298.15 K)**

C10H17BO2 (±1 kJ/mol)

isomer,relative enthalpy (kJ/mol)
C[C@@H]1CCCC[C@H](C#CB(O)O)C1,1
C[C@@H]1CCCC[C@@H](C#CB(O)O)C1,0

C10H9ClO3 (±3 kJ/mol)

isomer,relative enthalpy (kJ/mol)
COC(=O)[C@@H]1O[C@H]1c1ccc(Cl)cc1,154
O=C(/C=C\[C@@H](O)Cl)Oc1ccccc1,101
COC(=O)CC(=O)c1cccc(Cl)c1,43
CC(=O)Oc1cccc(C(=O)CCl)c1,43
O=C(Cl)CCC(=O)Oc1ccccc1,15
CC(=O)OC(=O)Cc1ccc(Cl)cc1,0

C10H20N4Si (±3 kJ/mol)

isomer,relative enthalpy (kJ/mol)
CCn1nnc2c1CCN([Si](C)(C)C)C2,5
CN[C@@H]1c2c[nH]nc2N([Si](C)(C)C)[C@H]1C,0

C13H18N4O3S (±1.3 kJ/mol)

isomer,relative enthalpy (kJ/mol)
O[C@@H](c1nnncc1S)[C@@]1(/C=C/[C@@H]2CCCO2)CCON1,12
O[C@@H](c1nnncc1S)[C@@]1(/C=C\[C@@H]2CCCO2)CCON1,12
O[C@@H](c1nnncc1S)[C@@]1(/C=C/[C@H]2CCCO2)CCON1,2
O[C@@H](c1nnncc1S)[C@@]1(/C=C\[C@H]2CCCO2)CCON1,0

C7H9NO3 (±2 kJ/mol)

isomer,relative enthalpy (kJ/mol)
N#CCCC(=O)OC[C@@H]1CO1,86
C#CCOC(=O)CNC(C)=O,81
NCOC(=O)Cc1ccco1,0

C6H10N2O2S2 (±2 kJ/mol)

isomer,relative enthalpy (kJ/mol)
CN(C)c1csc(S(C)(=O)=O)n1,195
CN(C)c1nc(S(C)(=O)=O)cs1,173
CC(=O)N[C@@H]1SC[C@H](C(N)=O)S1,0